Calculated tautomers (isolated molecules, 298.15 K, ±0.014 to 0.03 eV)

tautomer A: tautomer B; ΔH (A to B) (eV); ΔG (A to B) (eV)
NC(O)=C1CC1c1ccco1: NC(=O)C1CC1c1ccco1; -1.542; -1.553
N=C(O)C1CC1c1ccco1: NC(=O)C1CC1c1ccco1; -0.653; -0.706
N#CCN=C(O)OCC(F)(F)F: N#CCNC(=O)OCC(F)(F)F; -0.764; -0.772
CC(=O)C1C=Nc2cc3c(cc2=C1C)OCN=3: CC(=O)c1cnc2cc3c(cc2c1C)OCN3; -1.053; -1.011
C=C(O)C1=CNc2cc3c(cc2C1=C)OCN3: CC(=O)c1cnc2cc3c(cc2c1C)OCN3; -1.225; -1.256
CC(=O)C1=CNc2cc3c(cc2=C1C)OCN=3: CC(=O)c1cnc2cc3c(cc2c1C)OCN3; -0.473; -0.477
C=C(O)c1cnc2cc3c(cc2c1C)OCN3: CC(=O)c1cnc2cc3c(cc2c1C)OCN3; -0.493; -0.505
[N-]=[N+]=CC(O)C=S: [N-]=[N+]=CC(=O)CS; -0.974; -0.979
[N-]=[N+]=CC(O)=CS: [N-]=[N+]=CC(=O)CS; -0.489; -0.507
C=C(O)OCC=CN(C)C: CC(=O)OCC=CN(C)C; -1.137; -1.154
C=C(O)CC(=O)C(=O)COc1ccccc1: CC(=O)CC(=O)C(=O)COc1ccccc1; -0.575; -0.616
CC(=O)CC(=O)C(O)=COc1ccccc1: CC(=O)CC(=O)C(=O)COc1ccccc1; 0.012; -0.003
CC(O)=CC(=O)C(=O)COc1ccccc1: CC(=O)CC(=O)C(=O)COc1ccccc1; 0.111; 0.065
CC(=O)C=C(O)C(=O)COc1ccccc1: CC(=O)CC(=O)C(=O)COc1ccccc1; 0.101; 0.083